Calculated enthalpies of isomers (gas phase, 298.15 K, ±1.1 kJ/mol)

C10H18O

isomer: ΔH relative to the lowest isomer listed (kJ/mol)
- CC[C@@H]1CCC(=O)[C@H](CC)C1: 0.0
- CC[C@@H]1CCC(=O)[C@@H](CC)C1: 5.4

C10H6F6N2O2

- Nc1c(C(F)(F)F)cc(C=O)c(C(F)(F)F)c1/C=N/O: 0.0
- Nc1c(C(F)(F)F)cc(C=O)c(C(F)(F)F)c1/C=N\O: 8.6

C7H11P

- CP(C)C1C=CC=C1: 0.0
- C#C/C=C(\C)P(C)C: 122.2
- C=CCC[P@@H]C#CC: 146.1
- C#CC[P@@H]CC(=C)C: 152.6
- C=C[C@@H]1C=C1P(C)C: 196.3
- CP(C)[C@@H]1[C@@H]2C=C[C@@H]21: 202.1

C12H16

- CC[C@@H]1C[C@H]1c1ccc(C)cc1: 0.0
- CC[C@@H]1C[C@@H]1c1ccc(C)cc1: 4.1

C5H7BrO3

- O=C(/C=C/CO)OCBr: 0.0
- O=C(/C=C\CO)OCBr: 4.4

C17H27N4OP

- CNC[C@@](C)(CO)c1cc2cc([C@@H](CN)P(C)C)ccc2nn1: 0.0
- CNC[C@@](C)(CO)c1cc2cc([C@H](CN)P(C)C)ccc2nn1: 5.9